# Geometry (calculated, gas phase, Å, at the energy minimum)

35
C14H17NO3
H 0.70 1.80 1.54
H 2.11 -0.19 1.42
H 4.13 2.64 -0.32
H 1.47 -0.21 -1.56
H 0.05 -3.69 -2.20
H -0.79 -0.14 -1.97
C -2.49 1.58 0.40
H 3.94 1.08 0.64
C -0.96 0.44 -1.07
C 2.06 -0.68 0.44
H -4.94 0.61 -0.09
C -1.41 1.92 1.23
H 3.07 -1.00 0.17
H -4.70 2.12 -1.00
C -2.26 0.84 -0.75
C 1.52 0.31 -0.59
H 0.17 -1.65 0.87
C 1.17 -1.92 0.56
C 2.43 1.50 -0.78
H -0.93 -2.77 -0.93
H 2.12 -3.09 -1.04
C -0.13 1.52 0.90
H -5.68 2.13 0.48
O -3.70 2.02 0.81
H -3.07 0.57 -1.41
C -4.81 1.69 -0.01
N 1.72 -2.74 1.71
O 1.03 -2.83 2.71
C 0.03 -3.09 -1.30
H -1.60 2.50 2.12
H 2.09 2.21 -1.52
C 3.56 1.75 -0.11
C 1.16 -2.76 -0.67
C 0.12 0.77 -0.26
O 2.82 -3.24 1.56
SMILES: C=C[C@@H](C[C@@H](C=C)[N+](=O)[O-])c1ccc(OC)cc1